Calculated geometry (isolated molecules, Å, at the energy minimum)

23
C8H12O3
O 0.2659 2.9693 1.4187
H -3.7205 -3.4632 -2.4020
H -0.1134 2.1018 1.5848
H 0.3883 1.2244 -1.0662
H 1.8737 2.6651 2.6934
H 0.5474 -1.2021 0.8596
C 1.6602 2.8785 1.6413
H 3.3942 1.8596 0.9082
C 1.8114 0.4539 1.0963
O -2.3809 -2.0577 -1.8730
H -1.3337 0.0836 -2.2014
C 0.1110 0.2500 -0.6855
C -1.4300 -1.7065 -0.9862
H -2.2342 -4.1167 -1.6576
H 2.1215 2.0749 -0.2876
H -3.4544 -3.3365 -0.6402
C -2.9828 -3.3298 -1.6194
H 2.2621 -0.0069 1.9688
H 2.0649 3.8611 1.4084
C 2.3140 1.8211 0.7534
C 0.8290 -0.2312 0.4808
O -1.1135 -2.4082 -0.0542
C -0.8801 -0.3846 -1.3403

Structure: COC(=O)/C=C\C=C/CCO

23
C8H12O3
C 2.5697 -0.4012 -1.5684
H 4.2854 -0.7575 -0.3096
H -4.4627 -0.9992 1.0962
O -3.5029 0.8348 1.2493
C -1.2574 1.3675 1.1493
H 3.1348 0.1867 -2.2957
H 4.0579 -1.9619 -1.5799
C -2.3397 0.4917 0.6645
H 0.7076 2.0311 1.1755
C 0.5964 0.4228 -0.2534
H -1.5493 2.0952 1.8917
H -0.0496 -0.3102 -0.7157
H 2.5144 1.2547 -0.1098
C -4.6234 0.0451 0.8415
O -2.2484 -0.4096 -0.1351
H -4.7745 0.1295 -0.2314
H 2.2678 -1.7208 0.5617
H 1.8307 -0.9933 -2.1084
C 1.8923 0.5066 -0.5956
C 3.5359 -1.3418 -0.8545
O 2.8676 -2.2350 0.0148
C 0.0205 1.3185 0.7313
H -5.4730 0.4461 1.3817

Structure: COC(=O)/C=C\C=C\CCO